Calculated conformers (isolated molecules, atoms numbered as in the SMILES, hydrogens last, from a machine-learned potential, ±0.1 kcal/mol):

NC(=O)c1ncnc(C(=O)Oc2ccccc2N)n1:

conformer: shape | relative energy (kcal/mol)
1: H20-N1-C2-O3 1°; N1-C2-C4-N5 1°; N7-C8-C9-O10 44°; C8-C9-O11-C12 -158°; C9-O11-C12-C13 -85° | 0.00
2: H20-N1-C2-O3 -1°; N1-C2-C4-N5 -2°; N7-C8-C9-O10 -43°; C8-C9-O11-C12 158°; C9-O11-C12-C13 62° | 0.31
3: H20-N1-C2-O3 180°; N1-C2-C4-N5 177°; N7-C8-C9-O10 -150°; C8-C9-O11-C12 -172°; C9-O11-C12-C13 -68° | 0.60
4: H20-N1-C2-O3 -179°; N1-C2-C4-N5 -179°; N7-C8-C9-O10 165°; C8-C9-O11-C12 176°; C9-O11-C12-C13 -123°; hydrogen bond N18-H···O10 2.10 Å | 1.23

CC(=O)Cc1ccc(CCl)cc1:

1: C1-C2-C4-C5 76°; C2-C4-C5-C6 66°; C7-C8-C9-Cl10 -89° | 0.00
2: C1-C2-C4-C5 -78°; C2-C4-C5-C6 110°; C7-C8-C9-Cl10 90° | 0.05
3: C1-C2-C4-C5 -62°; C2-C4-C5-C6 112°; C7-C8-C9-Cl10 -87° | 0.10
4: C1-C2-C4-C5 -64°; C2-C4-C5-C6 -68°; C7-C8-C9-Cl10 -91° | 0.17
5: C1-C2-C4-C5 179°; C2-C4-C5-C6 -90°; C7-C8-C9-Cl10 -90° | 0.94

CN1CC[C@H](Cc2ccccc2)C1:

1: C4-C5-C6-C7 179°; C5-C6-C7-C8 -71° | 0.00
2: C4-C5-C6-C7 -177°; C5-C6-C7-C8 -75° | 0.21
3: C4-C5-C6-C7 60°; C5-C6-C7-C8 -108° | 0.29
4: C4-C5-C6-C7 65°; C5-C6-C7-C8 72° | 0.46
5: C4-C5-C6-C7 -59°; C5-C6-C7-C8 -87° | 1.38

C[Si](C)(C)CC(=O)O/N=C\CC#N:

1: C1-Si2-C5-C6 70°; Si2-C5-C6-O7 -85°; C5-C6-O8-N9 4°; C6-O8-N9-C10 -178°; N9-C10-C11-C12 -179° | 0.00
2: C1-Si2-C5-C6 61°; Si2-C5-C6-O7 -87°; C5-C6-O8-N9 -176°; C6-O8-N9-C10 174°; N9-C10-C11-C12 -177° | 0.29
3: C1-Si2-C5-C6 60°; Si2-C5-C6-O7 90°; C5-C6-O8-N9 -179°; C6-O8-N9-C10 -173°; N9-C10-C11-C12 -68° | 1.06
4: C1-Si2-C5-C6 -66°; Si2-C5-C6-O7 -92°; C5-C6-O8-N9 -176°; C6-O8-N9-C10 171°; N9-C10-C11-C12 -111° | 1.27

CC(=O)OC/C=C/COC(C)=O:

1: C1-C2-O4-C5 179°; C2-O4-C5-C6 -79°; O4-C5-C6-C7 -117°; C6-C7-C8-O9 -117°; C7-C8-O9-C10 -79° | 0.00
2: C1-C2-O4-C5 180°; C2-O4-C5-C6 -178°; O4-C5-C6-C7 0°; C6-C7-C8-O9 -122°; C7-C8-O9-C10 -179° | 0.63

CC(=O)OC/C=C\COC(C)=O:

1: C1-C2-O4-C5 -176°; C2-O4-C5-C6 84°; O4-C5-C6-C7 -113°; C6-C7-C8-O9 -112°; C7-C8-O9-C10 -79° | 0.00
2: C1-C2-O4-C5 -175°; C2-O4-C5-C6 -180°; O4-C5-C6-C7 -132°; C6-C7-C8-O9 115°; C7-C8-O9-C10 -83° | 0.37
3: C1-C2-O4-C5 -175°; C2-O4-C5-C6 175°; O4-C5-C6-C7 -125°; C6-C7-C8-O9 114°; C7-C8-O9-C10 -83° | 0.40
4: C1-C2-O4-C5 -179°; C2-O4-C5-C6 -177°; O4-C5-C6-C7 -134°; C6-C7-C8-O9 -112°; C7-C8-O9-C10 80° | 0.62